**Proton affinities of COP(OC)OCc1ccncc1 (computed, isolated molecules, 298.15 K, machine-learned potential, ±2 kJ/mol)**

| ion formed | atom | proton affinity (kJ/mol) |
| --- | --- | --- |
| COP(OC)OCc1cc[nH+]cc1 | N | 961.7 |
| CO[PH+](OC)OCc1ccncc1 | P | 933.7 |
| COP(OCc1ccncc1)[OH+]C | O | 843.0 |
| COP(OC)[OH+]Cc1ccncc1 | O | 816.4 |